Heats of reaction, computed (isolated molecules, 298.15 K, machine-learned potential, ±0.03 eV):

| reaction | type | ΔH (eV) | ΔG (eV) |
| --- | --- | --- | --- |
| C1CCC2NCCC2C1 + ClCl = ClC12CCCCC1NCC2 + Cl | chlorination of a saturated carbon | -1.493 | -1.440 |
| C1CCC2NCCC2C1 + ClCl = ClC12CCCCC1CCN2 + Cl | chlorination of a saturated carbon | -1.737 | -1.696 |
| C1CCC2NCCC3CCCCC32CC1 + ClCl = ClC1CNC2CCCCCC23CCCCC13 + Cl | chlorination of a saturated carbon | -1.318 | -1.307 |
| C1CCC2NCCC3CCCCC32CC1 + ClCl = ClC1CCCC23CCCCC2CCNC3C1 + Cl | chlorination of a saturated carbon | -1.328 | -1.306 |